Conformers (computed, gas phase, atoms numbered as in the SMILES, hydrogens last, ±0.4 kJ/mol)

CN[C@@H]1CC[C@@H](C(=O)c2ncc(O)nn2)C[C@@H]1[Si](C)(C)C

conformer	shape	ΔE (kJ/mol)
1	C1-N2-C3-C4 -66°; C5-C6-C7-O8 2°; C6-C7-C9-N10 -153°; C11-C12-O13-H33 180°; C16-C17-Si18-C19 -39°; N2 on C3 axial; C7 on C6 axial; Si18 on C17 equatorial	0.00
2	C1-N2-C3-C4 -61°; C5-C6-C7-O8 125°; C6-C7-C9-N10 -37°; C11-C12-O13-H33 179°; C16-C17-Si18-C19 76°; N2 on C3 axial; C7 on C6 axial; Si18 on C17 equatorial	6.19
3	C1-N2-C3-C4 -128°; C5-C6-C7-O8 -1°; C6-C7-C9-N10 -145°; C11-C12-O13-H33 180°; C16-C17-Si18-C19 -50°; N2 on C3 axial; C7 on C6 axial; Si18 on C17 equatorial	9.34
4	C1-N2-C3-C4 -127°; C5-C6-C7-O8 -8°; C6-C7-C9-N10 46°; C11-C12-O13-H33 -179°; C16-C17-Si18-C19 67°; N2 on C3 axial; C7 on C6 axial; Si18 on C17 equatorial	11.62
5	C1-N2-C3-C4 -60°; C5-C6-C7-O8 112°; C6-C7-C9-N10 163°; C11-C12-O13-H33 180°; C16-C17-Si18-C19 -49°	17.51

CN[C@@H]1CC[C@H](C(=O)c2ncc(O)nn2)C[C@@H]1[Si](C)(C)C

conformer	shape	ΔE (kJ/mol)
1	C1-N2-C3-C4 -69°; C5-C6-C7-O8 -17°; C6-C7-C9-N10 168°; C11-C12-O13-H33 -180°; C16-C17-Si18-C19 -164°; N2 on C3 axial; C7 on C6 equatorial; Si18 on C17 equatorial	0.00
2	C1-N2-C3-C4 -70°; C5-C6-C7-O8 -16°; C6-C7-C9-N10 166°; C11-C12-O13-H33 -180°; C16-C17-Si18-C19 -169°; N2 on C3 axial; C7 on C6 equatorial; Si18 on C17 equatorial	0.02
3	C1-N2-C3-C4 -62°; C5-C6-C7-O8 -109°; C6-C7-C9-N10 23°; C11-C12-O13-H33 -180°; C16-C17-Si18-C19 -40°; N2 on C3 axial; C7 on C6 equatorial; Si18 on C17 equatorial	1.69
4	C1-N2-C3-C4 -71°; C5-C6-C7-O8 139°; C6-C7-C9-N10 -44°; C11-C12-O13-H33 180°; C16-C17-Si18-C19 77°; N2 on C3 axial; C7 on C6 equatorial; Si18 on C17 equatorial	12.83

COC(=O)[C@@H]1CNC[C@@]1(NC(=O)c1cc(O)cnn1)N(C)C

conformer	shape	ΔE (kJ/mol)
1	C1-O2-C3-O4 3°; O2-C3-C5-C6 -161°; C8-C9-N10-C11 34°; C9-N10-C11-O12 1°; N10-C11-C13-C14 180°; hydrogen bond N10-H···N19 2.12 Å	0.00
2	C1-O2-C3-O4 7°; O2-C3-C5-C6 -110°; C8-C9-N10-C11 -157°; C9-N10-C11-O12 1°; N10-C11-C13-C14 -178°; hydrogen bond N10-H···N19 2.12 Å	4.04
3	C1-O2-C3-O4 4°; O2-C3-C5-C6 -96°; C8-C9-N10-C11 -147°; C9-N10-C11-O12 -2°; N10-C11-C13-C14 -178°	6.15
4	C1-O2-C3-O4 4°; O2-C3-C5-C6 -157°; C8-C9-N10-C11 48°; C9-N10-C11-O12 3°; N10-C11-C13-C14 -179°	8.36
5	C1-O2-C3-O4 3°; O2-C3-C5-C6 -172°; C8-C9-N10-C11 49°; C9-N10-C11-O12 -11°; N10-C11-C13-C14 175°; hydrogen bond N10-H···N19 2.12 Å	12.04

O=C(Br)c1sc(C(F)(F)F)c(B(O)O)c1[C@@H](Br)NCC1CNC1

conformer	shape	ΔE (kJ/mol)
1	O1-C2-C4-S5 -177°; S5-C6-C7-F8 21°; C6-C11-B12-O13 125°; C11-B12-O13-H24 175°; C11-B12-O14-H25 178°; hydrogen bond N18-H···O13 2.11 Å	0.00
2	O1-C2-C4-S5 149°; S5-C6-C7-F8 1°; C6-C11-B12-O13 -134°; C11-B12-O13-H24 0°; C11-B12-O14-H25 2°; hydrogen bond O13-H···N18 2.28 Å; hydrogen bond N18-H···O1 2.28 Å	3.75
3	O1-C2-C4-S5 154°; S5-C6-C7-F8 118°; C6-C11-B12-O13 48°; C11-B12-O13-H24 1°; C11-B12-O14-H25 1°; hydrogen bond N18-H···O1 2.17 Å	6.95
4	O1-C2-C4-S5 175°; S5-C6-C7-F8 145°; C6-C11-B12-O13 106°; C11-B12-O13-H24 -180°; C11-B12-O14-H25 176°	18.25
5	O1-C2-C4-S5 79°; S5-C6-C7-F8 103°; C6-C11-B12-O13 -127°; C11-B12-O13-H24 -176°; C11-B12-O14-H25 -177°	28.69

Nc1ccc([C@@H](NF)C(=O)O)cc1

conformer	shape	ΔE (kJ/mol)
1	H14-N1-C2-C3 158°; C4-C5-C6-N7 101°; C5-C6-N7-F8 -180°; C5-C6-C9-O10 -85°; C6-C9-O11-H20 -177°	0.00
2	H14-N1-C2-C3 -24°; C4-C5-C6-N7 111°; C5-C6-N7-F8 -162°; C5-C6-C9-O10 80°; C6-C9-O11-H20 -7°	7.56
3	H14-N1-C2-C3 -157°; C4-C5-C6-N7 113°; C5-C6-N7-F8 -52°; C5-C6-C9-O10 -89°; C6-C9-O11-H20 -176°	8.60
4	H14-N1-C2-C3 -158°; C4-C5-C6-N7 126°; C5-C6-N7-F8 -171°; C5-C6-C9-O10 96°; C6-C9-O11-H20 178°	9.60
5	H14-N1-C2-C3 26°; C4-C5-C6-N7 144°; C5-C6-N7-F8 -80°; C5-C6-C9-O10 -159°; C6-C9-O11-H20 -7°	14.38

BrC/C=C/Cc1ccccc1

conformer	shape	ΔE (kJ/mol)
1	Br1-C2-C3-C4 -115°; C3-C4-C5-C6 -1°; C4-C5-C6-C7 92°	0.00
2	Br1-C2-C3-C4 115°; C3-C4-C5-C6 120°; C4-C5-C6-C7 130°	0.01
3	Br1-C2-C3-C4 -113°; C3-C4-C5-C6 119°; C4-C5-C6-C7 113°	1.03
4	Br1-C2-C3-C4 0°; C3-C4-C5-C6 0°; C4-C5-C6-C7 88°	5.28